Calculated proton affinities (isolated molecules, 298.15 K, from a machine-learned potential, ±2 kJ/mol):

**C#Cc1cc(N(C)C)no1**

ion formed: atom | proton affinity (kJ/mol)
- C#Cc1cc(N(C)C)[nH+]o1: N | 919
- C#Cc1cc([NH+](C)C)no1: N | 889

**C#Cc1cc(N(C)C)on1**

- C#Cc1cc(N(C)C)o[nH+]1: N | 926
- C#Cc1cc([NH+](C)C)on1: N | 861

**C#Cc1cc(N)no1**

- C#Cc1cc(N)[nH+]o1: N | 891
- C#Cc1cc([NH3+])no1: N | 825

**C#Cc1cc(NC(C)=O)no1**

- C#Cc1cc(NC(C)=O)[nH+]o1: N | 900
- C#Cc1cc(NC(C)=[OH+])no1: O | 885